**Isomers (computed, isolated molecules, 298.15 K, from a machine-learned potential, ±0.012 eV)**

**C7H7F3O4**

isomer	ΔH relative to the lowest isomer listed (eV)
O=C(O)[C@@H]1CC[C@H](OC(F)(F)F)C1=O	0.012
O=C(O)[C@@H]1CC[C@@H](OC(F)(F)F)C1=O	0.000

**C15H22N2O3S2**

isomer	ΔH relative to the lowest isomer listed (eV)
CC[C@@]1(C(=O)Oc2ccnnc2)SC[C@H](C)[C@@]1(CCO)SC	0.142
CC[C@@]1(C(=O)Oc2ccnnc2)SC[C@@H](C)[C@@]1(CCO)SC	0.087
CC[C@@]1(C(=O)Oc2ccnnc2)SC[C@H](C)[C@]1(CCO)SC	0.044
CC[C@@]1(C(=O)Oc2ccnnc2)SC[C@@H](C)[C@]1(CCO)SC	0.000